Bonds broken and formed, computed (gas phase, 298.15 K, bond dissociation enthalpies in kJ/mol, ±1.9 kJ/mol)

ethylacetylene, C#CCC + chlorine, ClCl → hydrogen chloride, Cl + C#CCCCl: ΔH -117.2 kJ/mol
  broken: H-C in ethylacetylene, C#CCC 428.2, Cl-Cl in chlorine, ClCl 242.0
  formed: H-Cl in hydrogen chloride, Cl 431.1, C-Cl in C#CCCCl 356.3

C#CCCC#N + hydrogen peroxide, OO → hydroxyacetylene, C#CO + N#CCCO: ΔH -178.8 kJ/mol
  broken: C-C in C#CCCC#N 524.0, O-O in hydrogen peroxide, OO 209.5
  formed: C-O in hydroxyacetylene, C#CO 512.3, C-O in N#CCCO 400.0

C#CCCC(C)=O + hydrogen bromide, Br → C#CCBr + acetone, CC(C)=O: ΔH 32.0 kJ/mol
  broken: C-C in C#CCCC(C)=O 307.1, Br-H in hydrogen bromide, Br 364.7
  formed: C-Br in C#CCBr 236.6, C-H in acetone, CC(C)=O 403.2

C#CCCC(C)C + hydrogen chloride, Cl → C#CCCC(C)CCl + hydrogen, [H][H]: ΔH 63.9 kJ/mol
  broken: C-H in C#CCCC(C)C 425.5, Cl-H in hydrogen chloride, Cl 431.1
  formed: C-Cl in C#CCCC(C)CCl 357.3, H-H in hydrogen, [H][H] 435.4

C#CCCCBr + chlorine, ClCl → C#CCCCl + ClCBr: ΔH -65.4 kJ/mol
  broken: C-C in C#CCCCBr 381.7, Cl-Cl in chlorine, ClCl 242.0
  formed: C-Cl in C#CCCCl 356.3, C-Cl in ClCBr 332.8